Vibrations (computed, gas phase, harmonic)

**CC(C)[C@H]1OCO[C@H]1C=O, C7H12O3**

Vibrational wavenumbers, cm⁻¹: 70, 86, 108, 160, 181, 224, 248, 258, 314, 338, 410, 437, 451, 510, 714, 760, 864, 909, 939, 957, 979, 1001, 1010, 1048, 1080, 1111, 1136, 1164, 1184, 1197, 1222, 1251, 1286, 1301, 1328, 1350, 1358, 1407, 1408, 1421, 1427, 1435, 1496, 1502, 1515, 1525, 1554, 1781, 2955, 2974, 3001, 3032, 3033, 3041, 3094, 3106, 3110, 3130, 3133, 3137
Zero-point energy: 491.4 kJ/mol
Entropy at 298.15 K (vibrations below 60 cm^-1 counted as 60): 417.1 J/(mol K)
Rotational constants (GHz): 1.609, 1.313, 0.820

**CC(C)[C@H]1OCO[C@@H]1C=O, C7H12O3**

Vibrational wavenumbers, cm⁻¹: 53, 77, 96, 174, 185, 230, 250, 270, 316, 337, 398, 439, 455, 498, 692, 748, 870, 917, 937, 965, 977, 1001, 1037, 1064, 1086, 1120, 1135, 1161, 1185, 1197, 1216, 1255, 1265, 1320, 1328, 1355, 1364, 1406, 1409, 1418, 1425, 1432, 1497, 1500, 1515, 1522, 1552, 1785, 2931, 2959, 2986, 3032, 3033, 3040, 3079, 3104, 3110, 3126, 3137, 3140
Zero-point energy: 491.1 kJ/mol
Entropy at 298.15 K (vibrations below 60 cm^-1 counted as 60): 419.5 J/(mol K)
Rotational constants (GHz): 1.590, 1.280, 0.761